# Acidities, calculated (isolated molecules, 298.15 K, ±1.9 kJ/mol)

## OC1COC(F)C1

ion formed: atom | deprotonation enthalpy (kJ/mol)
[O-]C1COC(F)C1: O | 1535.6

## OC1COC(O)C1

[O-]C1CC(O)CO1: O | 1488.2
[O-]C1COC(O)C1: O | 1497.6

## OCC1CC(O)CO1

[O-]C1COC(CO)C1: O | 1482.9
[O-]CC1CC(O)CO1: O | 1483.9

## OCC1COC(Br)C1

[O-]CC1COC(Br)C1: O | 1514.9

## OCC1COC(F)C1

[O-]CC1COC(F)C1: O | 1529.0

## OOC1CC(Cl)CO1

[O-]OC1CC(Cl)CO1: O | 1493.7